Reaction enthalpies from bond strengths (computed, isolated molecules, 298.15 K, bond dissociation enthalpies in kJ/mol, ±2 kJ/mol)

O=C(OCCc1ccccc1)c1cccc(O)c1 + hydrogen sulfide, S -> SCc1ccccc1 + COC(=O)c1cccc(O)c1; broken C-C in O=C(OCCc1ccccc1)c1cccc(O)c1 326.0, S-H in hydrogen sulfide, S 380.5; formed C-S in SCc1ccccc1 260.7, C-H in COC(=O)c1cccc(O)c1 415.1; ΔH 706.5 - 675.8 = 30.7 kJ/mol

FCCCCCl + hydrogen fluoride, F -> FCCl + CCCF; broken C-C in FCCCCCl 372.7, F-H in hydrogen fluoride, F 570.3; formed C-F in FCCl 459.0, C-H in CCCF 425.7; ΔH 943.0 - 884.7 = 58.3 kJ/mol